Heats of reaction, computed (gas phase, 298.15 K, ±2 kJ/mol)

reaction: type, reaction enthalpy (kJ/mol), Gibbs energy of reaction (kJ/mol)
N#CC=CCF + Cl (hydrogen chloride) → N#CC(Cl)CCF: addition of hydrogen chloride to the C=C bond, -41, 3
N#CC=CCF + ClCl (chlorine) → N#CC=CC(F)Cl + Cl (hydrogen chloride): chlorination of a saturated carbon, -120, -118
N#CC=CCF + C (methane) → C=CC#N (acrylonitrile) + CCF: exchange of groups with methane, 14, 6
N#CC=CCF + BrBr (bromine) → N#CC(Br)C(Br)CF: addition of bromine to the C=C bond, -85, -37
N#CC=CCF + Cl (hydrogen chloride) → N#CCC(Cl)CF: addition of hydrogen chloride to the C=C bond, -58, -13
N#CC=CCF + C (methane) → C#N (hydrogen cyanide) + CC=CCF: exchange of groups with methane, 36, 33
N#CC=CCF + [H][H] (hydrogen) → N#CCCCF: hydrogenation of the C=C bond, -127, -91
N#CC=CCF + Br (hydrogen bromide) → N#CC(Br)CCF: addition of hydrogen bromide to the C=C bond, -51, -7
[N-]=[N+]=CCCC[N+](=O)[O-] + C (methane) → CCC=[N+]=[N-] + CC[N+](=O)[O-]: exchange of groups with methane, 14, 2
[N-]=[N+]=CCCC[N+](=O)[O-] + O (water) → O=[N+]([O-])CCCCO + N#N (nitrogen): exchange of diazo nitrogen for water, -244, -237
[N-]=[N+]=CCCC[N+](=O)[O-] + ClCl (chlorine) → [N-]=[N+]=CCCC(Cl)[N+](=O)[O-] + Cl (hydrogen chloride): chlorination of a saturated carbon, -104, -101
[N-]=[N+]=CCCC[N+](=O)[O-] + C (methane) → C=[N+]=[N-] (diazomethane) + CCCC[N+](=O)[O-]: exchange of groups with methane, 11, 4
[N-]=[N+]=CCCC[N+](=O)[O-] + ClCl (chlorine) → [N-]=[N+]=CCC(Cl)C[N+](=O)[O-] + Cl (hydrogen chloride): chlorination of a saturated carbon, -120, -117
[N-]=[N+]=CCCC[N+](=O)[O-] + 3 [H][H] (hydrogen) → [N-]=[N+]=CCCCN + 2 O (water): reduction of the nitro group with hydrogen, -430, -416